Geometry and vibrations of O=CCCF, C3H5FO (computed, gas phase, Å, at the energy minimum):

10
O=CCCF
H 1.10 0.20 -1.01
H 0.80 -0.92 1.21
H -0.59 -0.07 -1.39
C 0.09 -1.06 0.40
C 0.11 0.10 -0.56
H -0.26 2.28 -0.56
C -0.25 1.40 0.10
H -0.90 -1.20 0.83
O -0.52 1.50 1.27
F 0.42 -2.22 -0.28

Harmonic vibrations (cm^-1): 100, 167, 195, 382, 687, 692, 886, 920, 1074, 1107, 1136, 1238, 1314, 1333, 1420, 1435, 1474, 1527, 1777, 2943, 3043, 3082, 3083, 3140
Zero-point energy: 48.8 kcal/mol
Entropy at 298.15 K (vibrations below 60 cm^-1 counted as 60): 313.3 J/(mol K)
Rotational constants (GHz): 16.475, 2.619, 2.325